# Calculated effects of one substituent (gas phase, 298.15 K, machine-learned potential, ±2 kJ/mol)

## Bond dissociation enthalpy

| substituent | molecule | product | bond dissociation enthalpy (kJ/mol) |
| --- | --- | --- | --- |
| bromo | CC(CF)CBr | C[C](CF)CBr + [H] | 396 |
| tert-butyl | CC(CF)CC(C)(C)C | C[C](CF)CC(C)(C)C + [H] | 398 |
| hydroxymethyl | CC(CF)CCO | C[C](CF)CCO + [H] | 399 |
| methylsulfonyl | CC(CF)CS(C)(=O)=O | C[C](CF)CS(C)(=O)=O + [H] | 401 |
| methylthio | CSCC(C)CF | CSC[C](C)CF + [H] | 401 |
| carbamoyl | CC(CF)CC(N)=O | C[C](CF)CC(N)=O + [H] | 403 |
| aminomethyl | CC(CF)CCN | C[C](CF)CCN + [H] | 403 |
| mercapto | CC(CF)CS | C[C](CF)CS + [H] | 404 |
| benzyl | CC(CF)CCc1ccccc1 | C[C](CF)CCc1ccccc1 + [H] | 405 |
| chloro | CC(CF)CCl | C[C](CF)CCl + [H] | 405 |
| isopropyl | CC(C)CC(C)CF | C[C](CF)CC(C)C + [H] | 405 |
| ethyl | CCCC(C)CF | CCC[C](C)CF + [H] | 406 |
| H | CC(C)CF | C[C](C)CF + [H] | 406 |
| cyclopropyl | CC(CF)CC1CC1 | C[C](CF)CC1CC1 + [H] | 406 |
| dimethylamino | CC(CF)CN(C)C | C[C](CF)CN(C)C + [H] | 407 |
| methyl | CCC(C)CF | CC[C](C)CF + [H] | 407 |
| trifluoromethyl | CC(CF)CC(F)(F)F | C[C](CF)CC(F)(F)F + [H] | 408 |
| amino | CC(CN)CF | C[C](CN)CF + [H] | 408 |
| vinyl | C=CCC(C)CF | C=CC[C](C)CF + [H] | 409 |
| nitro | CC(CF)C[N+](=O)[O-] | C[C](CF)C[N+](=O)[O-] + [H] | 409 |
| formyl | CC(CF)CC=O | C[C](CF)CC=O + [H] | 409 |
| acetyl | CC(=O)CC(C)CF | C[C](CF)CC(C)=O + [H] | 409 |
| acetamido | CC(=O)NCC(C)CF | C[C](CF)CNC(C)=O + [H] | 409 |
| phenyl | CC(CF)Cc1ccccc1 | C[C](CF)Cc1ccccc1 + [H] | 410 |
| hydroxy | CC(CO)CF | C[C](CO)CF + [H] | 410 |
| methoxycarbonyl | COC(=O)CC(C)CF | COC(=O)C[C](C)CF + [H] | 410 |
| acetoxy | CC(=O)OCC(C)CF | C[C](CF)COC(C)=O + [H] | 411 |
| carboxy | CC(CF)CC(=O)O | C[C](CF)CC(=O)O + [H] | 411 |
| methoxy | COCC(C)CF | COC[C](C)CF + [H] | 413 |
| fluoro | CC(CF)CF | C[C](CF)CF + [H] | 414 |
| ethynyl | C#CCC(C)CF | C#CC[C](C)CF + [H] | 414 |
| cyano | CC(CF)CC#N | C[C](CF)CC#N + [H] | 416 |

## Loss of hydrogen from the alcohol

| substituent | molecule | product | reaction enthalpy (kJ/mol) |
| --- | --- | --- | --- |
| 4-methoxyphenyl | COc1ccc(C(O)C(=O)C[N+](=O)[O-])cc1 | COc1ccc(C(=O)C(=O)C[N+](=O)[O-])cc1 + [H][H] | 70 |
| isopropenyl | C=C(C)C(O)C(=O)C[N+](=O)[O-] | C=C(C)C(=O)C(=O)C[N+](=O)[O-] + [H][H] | 76 |
| cyclobutyl | O=C(C[N+](=O)[O-])C(O)C1CCC1 | O=C(C[N+](=O)[O-])C(=O)C1CCC1 + [H][H] | 78 |
| ethynyl | C#CC(O)C(=O)C[N+](=O)[O-] | C#CC(=O)C(=O)C[N+](=O)[O-] + [H][H] | 87 |
| cyanomethyl | N#CCC(O)C(=O)C[N+](=O)[O-] | N#CCC(=O)C(=O)C[N+](=O)[O-] + [H][H] | 92 |
| H | O=C(CO)C[N+](=O)[O-] | O=CC(=O)C[N+](=O)[O-] + [H][H] | 101 |

## Proton affinity

| substituent | molecule | product | proton affinity (kJ/mol) |
| --- | --- | --- | --- |
| cyano | N#CCC(N)CF | N#CCC([NH3+])CF | 870 |
| trifluoromethyl | NC(CF)CC(F)(F)F | [NH3+]C(CF)CC(F)(F)F | 884 |
| bromo | NC(CF)CBr | [NH3+]C(CF)CBr | 894 |
| H | CC(N)CF | CC([NH3+])CF | 905 |
| mercapto | NC(CF)CS | [NH3+]C(CF)CS | 906 |
| ethyl | CCCC(N)CF | CCCC([NH3+])CF | 915 |
| carboxy | NC(CF)CC(=O)O | [NH3+]C(CF)CC(=O)O | 924 |
| phenyl | NC(CF)Cc1ccccc1 | [NH3+]C(CF)Cc1ccccc1 | 927 |
| methoxy | COCC(N)CF | COCC([NH3+])CF | 927 |
| cyclopropyl | NC(CF)CC1CC1 | [NH3+]C(CF)CC1CC1 | 927 |
| acetoxy | CC(=O)OCC(N)CF | CC(=O)OCC([NH3+])CF | 933 |
| acetyl | CC(=O)CC(N)CF | CC(=O)CC([NH3+])CF | 936 |
| methoxycarbonyl | COC(=O)CC(N)CF | COC(=O)CC([NH3+])CF | 937 |
| hydroxymethyl | NC(CF)CCO | [NH3+]C(CF)CCO | 942 |
| amino | NCC(N)CF | NCC([NH3+])CF | 942 |
| dimethylamino | CN(C)CC(N)CF | CN(C)CC([NH3+])CF | 950 |
| acetamido | CC(=O)NCC(N)CF | CC(=O)NCC([NH3+])CF | 961 |
| aminomethyl | NCCC(N)CF | NCCC([NH3+])CF | 972 |